# Conformers (computed, isolated molecules, atoms numbered as in the SMILES, hydrogens last, from a machine-learned potential, ±0.1 kcal/mol)

## CO[C@H]1CCS[C@@H](S)C1

| conformer | shape | relative energy (kcal/mol) |
| --- | --- | --- |
| 1 | C1-O2-C3-C4 160°; S6-C7-S8-H19 65°; O2 on C3 equatorial; S8 on C7 equatorial | 0.00 |
| 2 | C1-O2-C3-C4 78°; S6-C7-S8-H19 65°; O2 on C3 equatorial; S8 on C7 equatorial | 0.11 |
| 3 | C1-O2-C3-C4 161°; S6-C7-S8-H19 -60°; O2 on C3 equatorial; S8 on C7 equatorial | 0.37 |
| 4 | C1-O2-C3-C4 77°; S6-C7-S8-H19 -61°; O2 on C3 equatorial; S8 on C7 equatorial | 0.50 |
| 5 | C1-O2-C3-C4 -66°; S6-C7-S8-H19 62°; O2 on C3 equatorial; S8 on C7 equatorial | 1.84 |

## CO[C@H]1CCS[C@H]1C

| conformer | shape | relative energy (kcal/mol) |
| --- | --- | --- |
| 1 | C1-O2-C3-C4 168° | 0.00 |
| 2 | C1-O2-C3-C4 79° | 0.07 |
| 3 | C1-O2-C3-C4 140° | 0.90 |
| 4 | C1-O2-C3-C4 -48° | 3.20 |
| 5 | C1-O2-C3-C4 -28° | 3.91 |

## CO[C@H]1CCS[C@@H]1C

| conformer | shape | relative energy (kcal/mol) |
| --- | --- | --- |
| 1 | C1-O2-C3-C4 165° | 0.00 |
| 2 | C1-O2-C3-C4 76° | 0.37 |
| 3 | C1-O2-C3-C4 130° | 1.56 |
| 4 | C1-O2-C3-C4 -49° | 2.28 |
| 5 | C1-O2-C3-C4 -58° | 3.38 |

## CO[C@H]1CCS[C@H]1C#CN(O)[C@]1(OC)CCc2nsnc21

| conformer | shape | relative energy (kcal/mol) |
| --- | --- | --- |
| 1 | C1-O2-C3-C4 177°; C9-N10-O11-H31 -120°; C9-N10-C12-O13 55°; N10-C12-O13-C14 55° | 0.00 |
| 2 | C1-O2-C3-C4 77°; C9-N10-O11-H31 -127°; C9-N10-C12-O13 -176°; N10-C12-O13-C14 97° | 1.80 |
| 3 | C1-O2-C3-C4 73°; C9-N10-O11-H31 -125°; C9-N10-C12-O13 60°; N10-C12-O13-C14 59° | 1.85 |
| 4 | C1-O2-C3-C4 148°; C9-N10-O11-H31 140°; C9-N10-C12-O13 56°; N10-C12-O13-C14 65° | 2.24 |
| 5 | C1-O2-C3-C4 177°; C9-N10-O11-H31 -100°; C9-N10-C12-O13 -75°; N10-C12-O13-C14 61° | 3.24 |

## CO[C@H]1CCS[C@H]1C#CN(O)[C@@]1(OC)CCc2nsnc21

| conformer | shape | relative energy (kcal/mol) |
| --- | --- | --- |
| 1 | C1-O2-C3-C4 144°; C9-N10-O11-H31 -139°; C9-N10-C12-O13 173°; N10-C12-O13-C14 -63° | 0.00 |
| 2 | C1-O2-C3-C4 178°; C9-N10-O11-H31 -139°; C9-N10-C12-O13 -55°; N10-C12-O13-C14 -66° | 1.90 |
| 3 | C1-O2-C3-C4 77°; C9-N10-O11-H31 -72°; C9-N10-C12-O13 180°; N10-C12-O13-C14 54°; hydrogen bond O11-H···N20 2.28 Å | 2.42 |
| 4 | C1-O2-C3-C4 178°; C9-N10-O11-H31 -132°; C9-N10-C12-O13 171°; N10-C12-O13-C14 -66° | 2.66 |
| 5 | C1-O2-C3-C4 72°; C9-N10-O11-H31 126°; C9-N10-C12-O13 -62°; N10-C12-O13-C14 -59° | 3.76 |

## CO[C@H]1CCS[C@@H]1C#CN(O)[C@]1(OC)CCc2nsnc21

| conformer | shape | relative energy (kcal/mol) |
| --- | --- | --- |
| 1 | C1-O2-C3-C4 167°; C9-N10-O11-H31 133°; C9-N10-C12-O13 -171°; N10-C12-O13-C14 66° | 0.00 |
| 2 | C1-O2-C3-C4 77°; C9-N10-O11-H31 -56°; C9-N10-C12-O13 -178°; N10-C12-O13-C14 51° | 1.69 |
| 3 | C1-O2-C3-C4 167°; C9-N10-O11-H31 -119°; C9-N10-C12-O13 56°; N10-C12-O13-C14 57° | 2.48 |
| 4 | C1-O2-C3-C4 74°; C9-N10-O11-H31 72°; C9-N10-C12-O13 -179°; N10-C12-O13-C14 -54°; hydrogen bond O11-H···N20 2.29 Å | 2.66 |
| 5 | C1-O2-C3-C4 167°; C9-N10-O11-H31 137°; C9-N10-C12-O13 56°; N10-C12-O13-C14 65° | 3.68 |